Reaction enthalpies from bond strengths, calculated (isolated molecules, 298.15 K, bond dissociation enthalpies in kcal/mol, machine-learned potential, ±0.6 kcal/mol)

CC(=O)CC(=O)CC(=O)CCl + OO (hydrogen peroxide) -> CC(=O)CC(=O)CC(=O)O + OCCl; broken C-C in CC(=O)CC(=O)CC(=O)CCl 80.8, O-O in OO (hydrogen peroxide) 50.1; formed C-O in CC(=O)CC(=O)CC(=O)O 109.6, C-O in OCCl 94.6; ΔH 130.9 - 204.2 = -73.3 kcal/mol